Calculated forces (±0.00018 hartree/bohr), one bond to hydrogen stretched or pressed. Atoms in the order of the SMILES, hydrogens last

molecule,bond,relaxed length (bohr),length (bohr),"force on H, away from its neighbour (hartree/bohr)",energy above the relaxed shape (hartree)
O=C(O)C[C@H](C(=O)O)c1ccc(Cl)cc1,C11–H22,2.039,2.651,-0.0940,0.0386
Clc1ccc([C@H]2CC[C@@H]2c2ccc(Cl)cc2)cc1,C7–H23,2.056,2.671,-0.0868,0.0364